# Tautomers (calculated, gas phase, 298.15 K, ±0.3 to 0.7 kcal/mol)

| tautomer A | tautomer B | ΔH (A to B) (kcal/mol) | ΔG (A to B) (kcal/mol) |
| --- | --- | --- | --- |
| O=C1CCC1Oc1ccccc1 | OC1=CCC1Oc1ccccc1 | 12.7 | 12.7 |
| O=C1CCC1Oc1ccccc1 | OC1=C(Oc2ccccc2)CC1 | 12.5 | 12.4 |
| O=C1CCC1[SiH3] | OC1=C([SiH3])CC1 | 12.3 | 12.4 |
| O=C1CCC1[SiH3] | OC1=CCC1[SiH3] | 16.1 | 16.4 |
| O=C1CCC1c1ccc(C(F)(F)F)cc1 | OC1=CCC1c1ccc(C(F)(F)F)cc1 | 14.2 | 14.4 |
| O=C1CCC1c1ccc(C(F)(F)F)cc1 | OC1=C(c2ccc(C(F)(F)F)cc2)CC1 | 8.7 | 8.5 |
| O=C1CCC1c1ccc(Cl)cc1 | OC1=CCC1c1ccc(Cl)cc1 | 14.4 | 14.5 |
| O=C1CCC1c1ccc(Cl)cc1 | OC1=C(c2ccc(Cl)cc2)CC1 | 8.9 | 8.8 |
| O=C1CCC1c1ccc(F)cc1 | OC1=C(c2ccc(F)cc2)CC1 | 9.1 | 8.9 |
| O=C1CCC1c1ccc(F)cc1 | OC1=CCC1c1ccc(F)cc1 | 14.4 | 14.4 |
| O=C1CCC1c1ccco1 | OC1=CCC1c1ccco1 | 14.5 | 14.7 |
| O=C1CCC1c1ccco1 | OC1=C(c2ccco2)CC1 | 7.3 | 7.6 |
| O=C1CCC1c1cccs1 | OC1=C(c2cccs2)CC1 | 8.2 | 8.2 |
| O=C1CCC1c1cccs1 | OC1=CCC1c1cccs1 | 14.3 | 14.3 |
| O=C1CCC1c1ccncc1 | OC1=CCC1=C1C=CNC=C1 | 31.2 | 30.5 |
| O=C1CCC1c1ccncc1 | OC1=C(c2ccncc2)CC1 | 8.8 | 8.7 |
| O=C1CCC1c1ccncc1 | O=C1CCC1=C1C=CNC=C1 | 10.1 | 10.0 |
| O=C1CCC1c1ccncc1 | OC1=CCC1c1ccncc1 | 14.3 | 14.4 |
| O=CC1CCC1=O | OC=C1CC=C1O | 21.9 | 22.3 |
| O=CC1CCC1=O | O=CC1CC=C1O | 14.8 | 15.0 |
| O=CC1CCC1=O | O=CC1=C(O)CC1 | 9.8 | 10.2 |
| O=CC1CCC1=O | O=C1CCC1=CO | 2.3 | 3.0 |
| C#CC1CCC(SC)C1=O | C#CC1CCC(SC)=C1O | 6.8 | 6.4 |
| C#CC1CCC(SC)C1=O | C#CC1=C(O)C(SC)CC1 | 3.3 | 3.2 |
| C#CCC1CCC(Oc2ccccc2)C1=O | C#CCC1=C(O)C(Oc2ccccc2)CC1 | 6.6 | 6.0 |
| C#CCC1CCC(Oc2ccccc2)C1=O | C#CCC1CCC(Oc2ccccc2)=C1O | 7.6 | 7.0 |
| C#CCC1CCC(S)C1=O | C#CCC1=C(O)C(S)CC1 | 8.3 | 8.2 |
| C#CCC1CCC(S)C1=O | C#CCC1CCC(=S)C1O | 9.4 | 9.7 |
| C#CCC1CCC(S)C1=O | C#CCC1CCC(S)=C1O | 6.7 | 6.4 |
| C#CCC1CCC(S)C1=O | C#CCC1CC=C(S)C1O | 10.8 | 10.9 |